## Isomers, calculated (isolated molecules, 298.15 K, ±1.6 kJ/mol)

### C7H8O2S

| isomer | enthalpy above the lowest of these (kJ/mol) |
| --- | --- |
| COC(=O)c1ccsc1C | 0.0 |
| COc1ccc(C(C)=O)s1 | 81.4 |
| OOC/C=C/c1cccs1 | 348.4 |

### C12H21BN4O4Si

| isomer | enthalpy above the lowest of these (kJ/mol) |
| --- | --- |
| C[Si](C)(C)c1nc(C#COB(O)[C@H]2C[C@H](CO)[C@H](O)N2)n[nH]1 | 0.0 |
| C[Si](C)(C)c1nc(C#COB(O)[C@H]2C[C@@H](CO)[C@H](O)N2)n[nH]1 | 8.1 |
| C[Si](C)(C)c1nc(C#COB(O)[C@H]2C[C@H](CO)[C@@H](O)N2)n[nH]1 | 15.8 |
| C[Si](C)(C)c1nc(C#COB(O)[C@H]2C[C@@H](CO)[C@@H](O)N2)n[nH]1 | 17.3 |